Calculated positions (Å) and forces (eV/Å, ±0.009), one bond to hydrogen stretched or pressed. Atoms in the order of the SMILES, hydrogens last

molecule	bond	relaxed length (Å)	length (Å)	force on H, away from its neighbour (eV/Å)	energy above the relaxed shape (eV)
CC(=O)CCNC(=O)CCC(C)=O	C9–H23	1.086	1.305	-4.009	0.534
COC(C)(N)OC	C7–H18	1.091	1.003	3.713	0.150

# CC(=O)CCNC(=O)CCC(C)=O

atom x y z Fx Fy Fz
C1 1.963 0.726 -2.262 -0.037 -0.031 -0.001
C2 0.792 1.055 -1.380 0.023 -0.008 0.007
O3 0.924 1.312 -0.199 -0.001 0.006 0.004
C4 -0.584 1.036 -2.007 -0.022 0.016 0.006
C5 -1.166 -0.385 -2.064 0.016 0.017 -0.032
N6 -1.248 -1.003 -0.762 -0.032 -0.013 0.098
C7 -0.177 -1.668 -0.257 0.228 -0.222 0.005
O8 0.804 -1.952 -0.931 -0.045 0.054 -0.031
C9 -0.267 -2.008 1.215 1.894 -2.804 0.544
C10 0.276 -0.867 2.072 0.125 -0.147 0.034
C11 -0.661 0.313 2.210 -0.086 -0.038 -0.037
C12 -0.100 1.520 2.903 0.015 0.000 -0.007
O13 -1.804 0.283 1.795 0.050 0.005 0.019
H14 2.025 1.448 -3.076 0.005 0.013 -0.016
H15 2.878 0.736 -1.681 0.018 -0.001 0.009
H16 1.817 -0.265 -2.693 0.003 0.012 0.004
H17 -0.540 1.433 -3.023 0.004 -0.001 -0.008
H18 -1.233 1.670 -1.404 0.007 -0.008 -0.002
H19 -2.162 -0.342 -2.498 -0.007 0.002 0.006
H20 -0.549 -1.026 -2.689 0.006 -0.006 0.000
H21 -1.881 -0.614 -0.077 -0.005 -0.001 -0.019
H22 -1.297 -2.220 1.499 0.098 -0.141 0.033
H23 0.457 -3.077 1.402 -2.234 3.274 -0.603
H24 0.474 -1.225 3.087 -0.003 0.021 -0.020
H25 1.229 -0.503 1.684 -0.007 -0.002 0.005
H26 0.439 1.234 3.805 -0.003 0.003 -0.003
H27 0.610 1.989 2.222 -0.004 -0.001 0.005
H28 -0.897 2.218 3.141 -0.006 0.000 0.001

# COC(C)(N)OC

atom x y z Fx Fy Fz
C1 -0.323 -0.807 1.856 -0.012 0.020 0.011
O2 -0.026 0.354 1.104 -0.007 -0.007 0.023
C3 -0.402 0.294 -0.265 0.000 -0.052 -0.012
C4 -0.001 1.639 -0.833 -0.037 0.030 -0.009
N5 -1.800 0.060 -0.491 0.003 -0.001 -0.011
O6 0.220 -0.795 -0.898 -0.145 -0.012 0.022
C7 1.634 -0.761 -0.889 -1.092 -2.471 2.193
H8 -1.400 -0.965 1.946 0.012 0.002 -0.008
H9 0.088 -0.641 2.847 0.005 -0.001 -0.005
H10 0.130 -1.696 1.418 0.004 -0.009 -0.009
H11 -0.645 2.409 -0.412 0.017 -0.015 -0.007
H12 1.026 1.879 -0.576 0.029 -0.001 0.007
H13 -0.128 1.623 -1.912 0.002 -0.003 -0.002
H14 -2.354 0.630 0.132 -0.010 0.007 0.008
H15 -2.022 -0.914 -0.341 0.006 0.008 0.001
H16 2.022 -0.583 0.115 -0.021 -0.074 0.033
H17 1.963 -1.734 -1.240 -0.018 -0.049 0.061
H18 1.988 -0.055 -1.507 1.264 2.630 -2.297